Calculated bond strengths (gas phase, 298.15 K, some bonds left out, machine-learned potential, ±0.6 kcal/mol):

COc1cccc(C(=O)OCC2CC2)c1:

bond: radicals formed; bond dissociation enthalpy (kcal/mol)
- C-O: methyl radical ([CH3]) + [O]c1cccc(C(=O)OCC2CC2)c1; 66.4
- C-O: COc1cccc(C([O])=O)c1 + [CH2]C1CC1; 87.0
- C-H: COc1cccc(C(=O)O[CH]C2CC2)c1 + hydrogen atom ([H]); 96.6
- C-H: [CH2]Oc1cccc(C(=O)OCC2CC2)c1 + hydrogen atom ([H]); 98.1
- C-C: [CH2]OC(=O)c1cccc(OC)c1 + [CH]1CC1; 98.6
- C-O: COc1cccc([C]=O)c1 + [O]CC1CC1; 100.1
- C-O: methoxy radical (C[O]) + O=C(OCC1CC1)c1c[c]ccc1; 102.4
- C-H: COc1cccc(C(=O)OC[C]2CC2)c1 + hydrogen atom ([H]); 107.3
- C-C: COc1c[c]ccc1 + O=[C]OCC1CC1; 107.4
- C-H: COc1cccc(C(=O)OCC2[CH]C2)c1 + hydrogen atom ([H]); 109.0
- C-H: COc1c[c]cc(C(=O)OCC2CC2)c1 + hydrogen atom ([H]); 112.8
- C-H: COc1[c]ccc(C(=O)OCC2CC2)c1 + hydrogen atom ([H]); 113.3
- C-H: COc1[c]c(C(=O)OCC2CC2)ccc1 + hydrogen atom ([H]); 113.8
- C-H: COc1cc[c]c(C(=O)OCC2CC2)c1 + hydrogen atom ([H]); 114.6

CS(=O)(=O)COC(=O)C(O)S(C)(=O)=O:

- C-S: CS(=O)(=O)COC(=O)[CH]O + C[S](=O)=O; 55.0
- C-S: C[S](=O)=O + [CH2]OC(=O)C(O)S(C)(=O)=O; 69.8
- C-S: CS(=O)(=O)COC(=O)C(O)[S](=O)=O + methyl radical ([CH3]); 73.3
- C-S: methyl radical ([CH3]) + CS(=O)(=O)C(O)C(=O)OC[S](=O)=O; 75.5
- C-C: CS(=O)(=O)CO[C]=O + CS(=O)(=O)[CH]O; 87.4
- C-H: CS(=O)(=O)COC(=O)[C](O)S(C)(=O)=O + hydrogen atom ([H]); 89.1
- C-O: [CH2]S(C)(=O)=O + CS(=O)(=O)C(O)C([O])=O; 94.1
- C-O: CS(=O)(=O)[CH]C(=O)OCS(C)(=O)=O + hydroxyl radical ([OH]); 95.3
- C-H: CS(=O)(=O)[CH]OC(=O)C(O)S(C)(=O)=O + hydrogen atom ([H]); 101.8
- C-O: CS(=O)(=O)C[O] + CS(=O)(=O)C(O)[C]=O; 104.2
- C-H: [CH2]S(=O)(=O)COC(=O)C(O)S(C)(=O)=O + hydrogen atom ([H]); 104.9
- C-H: [CH2]S(=O)(=O)C(O)C(=O)OCS(C)(=O)=O + hydrogen atom ([H]); 104.9

CC(C)(C)C1COC(C(=O)OO)C1:

- O-O: CC(C)(C)C1COC(C([O])=O)C1 + hydroxyl radical ([OH]); 45.6
- C-O: CC(C)(C)C1COC([C]=O)C1 + [O]O; 81.2
- C-H: CC(C)(C)C1CO[C](C(=O)OO)C1 + hydrogen atom ([H]); 83.5
- C-C: tert-butyl radical (C[C](C)C) + O=C(OO)C1C[CH]CO1; 84.1
- C-C: methyl radical ([CH3]) + C[C](C)C1COC(C(=O)OO)C1; 86.6
- C-H: CC(C)(C)C1[CH]OC(C(=O)OO)C1 + hydrogen atom ([H]); 94.3
- C-H: CC(C)(C)[C]1COC(C(=O)OO)C1 + hydrogen atom ([H]); 95.7
- O-H: CC(C)(C)C1COC(C(=O)O[O])C1 + hydrogen atom ([H]); 96.9
- C-H: CC(C)(C)C1[CH]C(C(=O)OO)OC1 + hydrogen atom ([H]); 97.8
- C-H: [CH2]C(C)(C)C1COC(C(=O)OO)C1 + hydrogen atom ([H]); 102.3